Distorted molecules: calculated positions (Å) and forces (eV/Å, ±0.009); atoms in the order of the SMILES, hydrogens last

Fc1ccc(CCl)cc1

Energy above the relaxed shape: 0.63 eV

| atom | x (Å) | y (Å) | z (Å) | Fx (eV/Å) | Fy (eV/Å) | Fz (eV/Å) |
| --- | --- | --- | --- | --- | --- | --- |
| F1 | 1.41 | 0.49 | -3.05 | -0.54 | 0.59 | 0.93 |
| C2 | 0.86 | 0.35 | -1.79 | 0.67 | -1.23 | -1.31 |
| C3 | 0.39 | 1.45 | -1.08 | 0.04 | -0.03 | -0.75 |
| C4 | -0.13 | 1.25 | 0.17 | -0.04 | -3.48 | 0.51 |
| C5 | -0.19 | -0.16 | 0.67 | 0.67 | 1.70 | -1.86 |
| C6 | -0.81 | -0.39 | 1.96 | -0.66 | 0.46 | 1.83 |
| Cl7 | -2.56 | -0.63 | 1.94 | -1.20 | -0.33 | -0.57 |
| C8 | 0.28 | -1.26 | -0.11 | -0.23 | 3.07 | 0.58 |
| C9 | 0.83 | -0.97 | -1.37 | -1.07 | 0.71 | 2.30 |
| H10 | 0.38 | 2.40 | -1.60 | 0.20 | 0.10 | 0.23 |
| H11 | -0.52 | 2.06 | 0.77 | -0.04 | -0.03 | 0.11 |
| H12 | -0.48 | -1.24 | 2.52 | 0.69 | -0.71 | -0.02 |
| H13 | -0.80 | 0.43 | 2.67 | 0.81 | 0.40 | -0.28 |
| H14 | 0.28 | -2.22 | 0.38 | -0.04 | -0.41 | -0.35 |
| H15 | 1.17 | -1.79 | -1.91 | 0.75 | -0.81 | -1.35 |

C#CC[C@H](C=C)C[C@H](C=C)C(N)=O

Energy above the relaxed shape: 1.07 eV

| atom | x (Å) | y (Å) | z (Å) | Fx (eV/Å) | Fy (eV/Å) | Fz (eV/Å) |
| --- | --- | --- | --- | --- | --- | --- |
| C1 | -3.07 | -2.80 | -0.44 | 2.98 | 15.84 | -3.76 |
| C2 | -2.84 | -1.53 | -0.74 | -1.61 | -8.58 | 2.06 |
| C3 | -2.55 | -0.13 | -1.07 | 0.03 | -0.01 | 0.01 |
| C4 | -1.05 | 0.21 | -0.98 | 0.04 | -0.03 | -0.02 |
| C5 | -0.29 | -0.51 | -2.06 | 0.03 | -0.02 | 0.00 |
| C6 | 0.58 | -1.50 | -1.90 | -0.01 | 0.01 | -0.03 |
| C7 | -0.53 | -0.04 | 0.43 | 0.01 | -0.02 | 0.04 |
| C8 | 0.84 | 0.59 | 0.70 | 0.00 | 0.01 | -0.02 |
| C9 | 1.41 | 0.11 | 2.00 | 0.00 | -0.01 | -0.01 |
| C10 | 2.57 | -0.54 | 2.11 | 0.01 | -0.01 | 0.03 |
| C11 | 0.73 | 2.12 | 0.73 | -0.01 | 0.03 | 0.01 |
| N12 | 1.92 | 2.77 | 0.62 | 0.00 | 0.00 | 0.00 |
| O13 | -0.33 | 2.71 | 0.85 | 0.02 | -0.02 | -0.01 |
| H14 | -3.24 | -3.70 | -0.23 | -1.40 | -7.22 | 1.70 |
| H15 | -3.10 | 0.52 | -0.39 | -0.02 | 0.00 | 0.02 |
| H16 | -2.91 | 0.08 | -2.08 | -0.01 | -0.01 | -0.02 |
| H17 | -0.98 | 1.28 | -1.18 | -0.02 | 0.02 | 0.00 |
| H18 | -0.53 | -0.19 | -3.07 | 0.00 | 0.00 | 0.00 |
| H19 | 0.86 | -1.88 | -0.93 | 0.00 | 0.00 | 0.01 |
| H20 | 1.04 | -1.97 | -2.76 | -0.01 | 0.01 | 0.02 |
| H21 | -1.24 | 0.38 | 1.15 | 0.00 | 0.00 | 0.00 |
| H22 | -0.47 | -1.11 | 0.63 | 0.00 | 0.00 | -0.01 |
| H23 | 1.53 | 0.33 | -0.10 | -0.01 | 0.00 | 0.01 |
| H24 | 0.82 | 0.32 | 2.89 | 0.00 | 0.00 | 0.00 |
| H25 | 2.93 | -0.88 | 3.07 | -0.01 | 0.01 | -0.03 |
| H26 | 3.17 | -0.78 | 1.24 | 0.00 | 0.00 | 0.00 |
| H27 | 2.77 | 2.26 | 0.75 | 0.00 | 0.00 | 0.00 |
| H28 | 1.92 | 3.75 | 0.80 | 0.00 | -0.01 | 0.00 |